Computed bonds broken and formed (isolated molecules, 298.15 K, bond dissociation enthalpies in kJ/mol, machine-learned potential, ±2 kJ/mol)

CC(C)CC(C)CF + N (ammonia) → CC(C)N + CC(C)CF; broken C-C in CC(C)CC(C)CF 365, N-H in N (ammonia) 449; formed C-N in CC(C)N 360, C-H in CC(C)CF 425; ΔH 814 - 785 = 29 kJ/mol

CC(C)CC(C)CS + N (ammonia) → NCS + CCCC(C)C; broken C-C in CC(C)CC(C)CS 342, N-H in N (ammonia) 449; formed C-N in NCS 339, C-H in CCCC(C)C 411; ΔH 791 - 750 = 41 kJ/mol

CC(CBr)CBr + ClCl (chlorine) → CC(CBr)C(Cl)Br + Cl (hydrogen chloride); broken C-H in CC(CBr)CBr 417, Cl-Cl in ClCl (chlorine) 242; formed C-Cl in CC(CBr)C(Cl)Br 338, H-Cl in Cl (hydrogen chloride) 431; ΔH 659 - 769 = -110 kJ/mol